**Enthalpies of homolysis (calculated, isolated molecules, 298.15 K, machine-learned potential, ±3 kJ/mol)**

C=CC(NC(=O)c1ccccc1)C(F)(F)F

| bond | radicals formed | enthalpy of homolysis (kJ/mol) |
| --- | --- | --- |
| C-C | [CH]=C + O=C(N[CH]C(F)(F)F)c1ccccc1 | 394.1 |
| C-N | C=C[CH]C(F)(F)F + [NH]C(=O)c1ccccc1 | 335.4 |
| C-N | C=CC([NH])C(F)(F)F + O=[C]c1ccccc1 | 407.7 |
| C-C | C=CC(N[C]=O)C(F)(F)F + [c]1ccccc1 | 428.6 |
| C-C | C=C[CH]NC(=O)c1ccccc1 + F[C](F)F | 326.3 |
| C-F | C=CC(NC(=O)c1ccccc1)[C](F)F + [F] | 534.4 |
| C-H | [CH]=CC(NC(=O)c1ccccc1)C(F)(F)F + [H] | 467.3 |
| C-H | C=[C]C(NC(=O)c1ccccc1)C(F)(F)F + [H] | 462.0 |
| C-H | C=C[C](NC(=O)c1ccccc1)C(F)(F)F + [H] | 358.9 |
| N-H | C=CC([N]C(=O)c1ccccc1)C(F)(F)F + [H] | 451.0 |
| C-H | C=CC(NC(=O)c1[c]cccc1)C(F)(F)F + [H] | 463.6 |
| C-H | C=CC(NC(=O)c1c[c]ccc1)C(F)(F)F + [H] | 472.6 |
| C-H | C=CC(NC(=O)c1cc[c]cc1)C(F)(F)F + [H] | 472.7 |

NC(=O)C1CCC(c2ccncc2)C1=O

| bond | radicals formed | enthalpy of homolysis (kJ/mol) |
| --- | --- | --- |
| C-N | [NH2] + O=[C]C1CCC(c2ccncc2)C1=O | 429.4 |
| C-C | N[C]=O + O=C1[CH]CCC1c1ccncc1 | 339.5 |
| C-C | NC(=O)C1CC[CH]C1=O + [c]1ccncc1 | 387.8 |
| N-H | [NH]C(=O)C1CCC(c2ccncc2)C1=O + [H] | 477.9 |
| C-H | NC(=O)[C]1CCC(c2ccncc2)C1=O + [H] | 363.1 |
| C-H | NC(=O)C1[CH]CC(c2ccncc2)C1=O + [H] | 415.0 |
| C-H | NC(=O)C1C[CH]C(c2ccncc2)C1=O + [H] | 412.7 |
| C-H | NC(=O)C1CC[C](c2ccncc2)C1=O + [H] | 337.7 |
| C-H | NC(=O)C1CCC(c2[c]cncc2)C1=O + [H] | 471.4 |
| C-H | NC(=O)C1CCC(c2c[c]ncc2)C1=O + [H] | 449.0 |

OCNc1nnc(SC(F)F)cc1C(F)(F)F

| bond | radicals formed | enthalpy of homolysis (kJ/mol) |
| --- | --- | --- |
| C-O | [OH] + [CH2]Nc1nnc(SC(F)F)cc1C(F)(F)F | 387.8 |
| C-N | [CH2]O + [NH]c1nnc(SC(F)F)cc1C(F)(F)F | 347.3 |
| C-N | [NH]CO + FC(F)Sc1cc(C(F)(F)F)[c]nn1 | 448.2 |
| C-S | OCNc1nn[c]cc1C(F)(F)F + FC(F)[S] | 363.6 |
| C-S | OCNc1nnc([S])cc1C(F)(F)F + F[CH]F | 290.7 |
| C-F | OCNc1nnc(S[CH]F)cc1C(F)(F)F + [F] | 480.8 |
| C-C | OCNc1[c]cc(SC(F)F)nn1 + F[C](F)F | 444.3 |
| C-F | OCNc1nnc(SC(F)F)cc1[C](F)F + [F] | 486.5 |
| O-H | [O]CNc1nnc(SC(F)F)cc1C(F)(F)F + [H] | 454.9 |
| C-H | O[CH]Nc1nnc(SC(F)F)cc1C(F)(F)F + [H] | 391.6 |
| N-H | OC[N]c1nnc(SC(F)F)cc1C(F)(F)F + [H] | 411.9 |
| C-H | OCNc1nnc(S[C](F)F)cc1C(F)(F)F + [H] | 420.3 |
| C-H | OCNc1nnc(SC(F)F)[c]c1C(F)(F)F + [H] | 475.1 |